# Proton affinities, computed (gas phase, 298.15 K, machine-learned potential, ±0.02 eV)

## CC(C)CNC(=O)CCN

ion formed,atom,proton affinity (eV)
CC(C)CNC(=O)CC[NH3+],N,10.075
CC(C)CNC(=[OH+])CCN,O,9.954

## C=CCOC=CC(C)=O

ion formed,atom,proton affinity (eV)
C=CCOC=CC(C)=[OH+],O,9.397

## CC(=O)Oc1ncc(N)cn1

ion formed,atom,proton affinity (eV)
CC(=O)Oc1ncc(N)c[nH+]1,N,9.653
CC(=O)Oc1ncc([NH3+])cn1,N,8.556

## C#CCCC(=O)C=CC(F)F

ion formed,atom,proton affinity (eV)
C#CCCC(=[OH+])C=CC(F)F,O,8.684